**Reaction enthalpies from bond strengths, computed (gas phase, 298.15 K, bond dissociation enthalpies in kcal/mol, ±0.5 kcal/mol)**

N#CCNCO + F → N#CCF + NCO; broken C-N in N#CCNCO 75.3, F-H in F 136.3; formed C-F in N#CCF 98.7, N-H in NCO 101.3; ΔH 211.6 - 200.0 = 11.6 kcal/mol

COCOC(=O)C(O)Br + O → COCOC(=O)C(O)O + Br; broken C-Br in COCOC(=O)C(O)Br 56.1, O-H in O 118.6; formed C-O in COCOC(=O)C(O)O 84.4, Br-H in Br 87.2; ΔH 174.7 - 171.6 = 3.1 kcal/mol

COC(=O)CCC=O + F → O=CCCF + COC=O; broken C-C in COC(=O)CCC=O 94.6, F-H in F 136.3; formed C-F in O=CCCF 111.8, C-H in COC=O 99.4; ΔH 230.9 - 211.2 = 19.7 kcal/mol